# Computed reaction enthalpies from bond strengths (gas phase, 298.15 K, bond dissociation enthalpies in kcal/mol, ±0.5 kcal/mol)

CC(C)CNC(=O)CC=O + ClCl → O=CCl + CC(C)CNC(=O)CCl: ΔH -25.2 kcal/mol
  broken: C-C in CC(C)CNC(=O)CC=O 80.6, Cl-Cl in ClCl 57.8
  formed: C-Cl in O=CCl 82.9, C-Cl in CC(C)CNC(=O)CCl 80.7

COC(CCC#N)OC + CCl → C + COC(Cl)(CCC#N)OC: ΔH -10.2 kcal/mol
  broken: H-C in COC(CCC#N)OC 95.9, C-Cl in CCl 83.6
  formed: H-C in C 104.7, C-Cl in COC(Cl)(CCC#N)OC 85.0